Geometry (calculated, gas phase, Å, at the energy minimum)

O=C(O)c1c[nH]c2cc(F)ccc12, C9H6FNO2

19
C9H6FNO2
C 1.467 1.776 -1.105
C -0.040 0.262 -0.025
O -3.195 -0.440 1.806
H 0.704 -2.864 0.117
C 0.844 -0.791 -0.323
N 0.292 -1.952 0.177
F 3.456 0.947 -2.043
H 2.732 -1.398 -1.245
C -2.311 0.383 1.193
C 2.312 0.698 -1.379
C -0.901 -1.669 0.778
C 0.282 1.565 -0.425
H -1.496 -2.439 1.235
C -1.148 -0.323 0.680
O -2.499 1.573 1.099
H -3.914 0.129 2.105
C 2.044 -0.600 -1.009
H -0.389 2.381 -0.200
H 1.760 2.761 -1.435

Rotational constants (GHz): 1.966, 0.502, 0.400

O=C(O)c1ccc2c(C(F)(F)F)c[nH]c2c1, C10H6F3NO2

22
C10H6F3NO2
C -1.017 -2.494 -0.367
F -3.340 -0.887 1.605
C 0.512 -0.859 -0.301
H -1.395 -3.490 -0.517
C -3.122 -1.277 0.340
O 2.649 3.326 0.229
C -0.798 1.063 0.400
C 1.584 1.236 -0.037
F -3.756 -0.387 -0.439
C -0.727 -0.299 0.075
H -1.737 1.512 0.690
H 0.331 2.867 0.587
H 2.634 -0.526 -0.652
O 3.910 1.596 -0.421
C 0.356 1.817 0.342
C 1.679 -0.109 -0.364
C -1.681 -1.365 0.024
N 0.301 -2.195 -0.564
H 3.517 3.741 0.151
F -3.735 -2.455 0.176
H 1.004 -2.849 -0.853
C 2.831 2.032 -0.105

Rotational constants (GHz): 1.391, 0.267, 0.233

O=C(O)c1ccc2c(C3CC3)c[nH]c2c1, C12H11NO2

26
C12H11NO2
H -2.121 0.465 0.118
H 0.661 4.753 0.754
H -1.341 3.927 -0.530
H -2.709 -1.906 -0.287
C -0.425 3.360 -0.597
N 2.201 -0.354 0.361
H -0.244 2.883 -1.549
C 0.982 -0.958 0.173
C 0.673 1.295 0.484
C -1.679 -1.616 -0.152
O -2.331 -4.248 -0.614
H -0.581 2.744 1.508
C -0.003 0.052 0.244
C -0.677 -2.606 -0.217
H 2.846 1.650 0.718
C 0.042 2.621 0.631
C 2.008 0.995 0.548
H 1.739 3.716 -0.284
O -0.201 -4.925 -0.520
C -1.007 -4.027 -0.460
C 0.666 -2.290 -0.057
C -1.351 -0.293 0.075
H -2.417 -5.198 -0.761
C 0.769 3.852 0.170
H 1.411 -3.071 -0.115
H 3.088 -0.819 0.358

Rotational constants (GHz): 1.677, 0.313, 0.269

O=C(O)c1ccc2c(O)c[nH]c2c1, C9H7NO3

20
C9H7NO3
H -2.088 -1.829 -0.079
C 0.908 -0.388 -0.703
C 2.772 0.876 -0.857
C -1.280 -1.115 -0.046
H 2.202 -1.896 -2.303
N 1.886 1.514 -0.009
O 2.803 -1.167 -2.143
C -0.125 -1.335 -0.769
H -0.030 -2.228 -1.373
C 2.202 -0.286 -1.294
C -1.422 0.044 0.746
C -2.653 0.302 1.526
C -0.416 0.996 0.827
H 3.736 1.293 -1.084
O -3.567 -0.687 1.418
O -2.851 1.283 2.200
C 0.745 0.767 0.099
H 2.050 2.393 0.441
H -4.313 -0.407 1.961
H -0.559 1.873 1.442

Rotational constants (GHz): 2.197, 0.468, 0.386

O=Cc1c[nH]c2cc(Cc3ccccc3)ccc12, C16H13NO

31
C16H13NO
C 0.374 -0.024 -0.063
C -2.801 -0.969 -3.026
C 2.194 0.881 1.322
H 4.828 -0.936 0.445
C -3.225 -2.376 -1.124
H -2.552 0.963 1.040
C -0.007 1.788 1.497
C 3.889 -0.439 0.619
H 5.586 0.828 2.293
H -2.790 -0.815 -4.096
C -0.488 0.889 0.519
C -2.408 0.059 -2.174
O 4.301 2.144 3.116
H -2.090 1.008 -2.585
H -3.518 -2.989 -3.162
H -2.127 1.945 -0.343
H -0.705 2.490 1.937
H -3.546 -3.321 -0.708
C -3.210 -2.190 -2.503
C -2.830 -1.347 -0.277
C 1.705 -0.009 0.353
H 2.708 -1.532 -0.740
C 4.559 1.231 2.356
H 1.665 2.492 2.655
C -1.951 0.975 0.128
H -2.839 -1.496 0.795
C 3.596 0.594 1.481
H 0.024 -0.724 -0.811
C 1.311 1.800 1.905
N 2.763 -0.801 -0.056
C -2.418 -0.117 -0.792

Rotational constants (GHz): 1.164, 0.198, 0.180